# Geometry and vibrations of O=C(N[C@H]1CC[C@@H]2CCCCC[C@H]2NC1)c1ccccc1, C18H26N2O, computed (isolated molecules, Å, at the energy minimum)

47
C18H26N2O
H 1.793 -1.178 -3.141
H -2.131 0.650 0.212
H -1.473 0.731 -1.414
H -0.708 -1.694 2.913
C 0.178 -2.924 -6.184
C 0.967 2.483 1.767
C 0.383 1.808 4.553
C 2.118 -2.026 -5.077
O -2.134 -1.424 -3.015
C 1.543 -2.650 -6.177
H -2.112 -1.559 -0.538
H -0.273 -3.403 -7.041
H -1.671 -2.763 -5.083
H 1.506 4.151 2.979
H 0.662 -1.570 0.671
H 0.049 3.927 4.775
C -1.260 0.388 -0.402
H 1.855 1.962 2.129
C 0.010 0.252 2.459
H -0.055 4.322 2.213
H 1.063 -0.051 2.407
C -1.113 -1.130 -0.444
C 1.335 -1.690 -3.978
C 0.592 3.609 2.728
C -0.418 -1.680 0.795
C -0.031 -1.970 -3.979
C -0.096 3.156 4.017
H -0.112 -0.276 4.516
H 0.130 1.862 -0.453
C -0.939 -1.619 -2.840
H 2.153 -2.914 -7.030
H 1.261 2.937 0.817
H 3.174 -1.794 -5.076
H -0.625 -2.749 0.859
C -0.320 0.611 3.912
C -0.606 -2.577 -5.093
H 0.621 -1.705 -1.523
N -0.366 -1.551 -1.616
H -1.401 0.777 3.986
N -0.054 1.038 0.101
C -0.135 1.450 1.506
H 1.467 1.717 4.447
H -1.888 -0.725 2.072
H -1.175 3.092 3.858
H -1.118 1.916 1.696
C -0.824 -0.983 2.093
H 0.179 1.767 5.624

Harmonic vibrations (cm^-1): 15, 22, 37, 56, 89, 95, 121, 150, 168, 190, 224, 257, 261, 291, 296, 328, 351, 371, 381, 388, 409, 412, 430, 468, 490, 500, 509, 550, 564, 625, 634, 677, 703, 722, 739, 769, 793, 811, 831, 841, 860, 863, 884, 906, 940, 944, 948, 967, 989, 994, 998, 1011, 1016, 1019, 1043, 1048, 1067, 1089, 1098, 1100, 1110, 1121, 1124, 1150, 1160, 1172, 1174, 1184, 1200, 1206, 1230, 1233, 1247, 1269, 1286, 1292, 1301, 1316, 1322, 1328, 1333, 1350, 1353, 1356, 1370, 1377, 1385, 1388, 1395, 1398, 1407, 1409, 1416, 1424, 1480, 1481, 1482, 1488, 1490, 1494, 1503, 1505, 1512, 1516, 1522, 1555, 1629, 1653, 1721, 2906, 2986, 2995, 3004, 3022, 3023, 3024, 3029, 3030, 3037, 3055, 3059, 3065, 3068, 3069, 3074, 3084, 3087, 3092, 3174, 3185, 3195, 3205, 3213, 3552, 3660
Zero-point energy: 1101 kJ/mol
Entropy at 298.15 K (vibrations below 60 cm^-1 counted as 60): 583.6 J/(mol K)
Rotational constants (GHz): 0.841, 0.116, 0.111